Conformers of CC(=O)[C@@H]1C[C@H](N(C)C)N[C@](OCOc2ccnnn2)(C(F)F)N1 (calculated, isolated molecules, atoms numbered as in the SMILES, hydrogens last, ±0.4 kJ/mol):

conformer: shape, ΔE (kJ/mol)
- 1: C1-C2-C4-C5 -45°; C5-C6-N7-C8 -65°; N10-C11-O12-C13 169°; C11-O12-C13-O14 -87°; O12-C13-O14-C15 -72°; C2 on C4 equatorial; N7 on C6 equatorial; O12 on C11 axial; C21 on C11 equatorial, 0.0
- 2: C1-C2-C4-C5 -86°; C5-C6-N7-C8 -65°; N10-C11-O12-C13 -46°; C11-O12-C13-O14 -88°; O12-C13-O14-C15 162°; C2 on C4 equatorial; N7 on C6 equatorial; O12 on C11 axial; C21 on C11 equatorial, 10.0
- 3: C1-C2-C4-C5 20°; C5-C6-N7-C8 162°; N10-C11-O12-C13 -81°; C11-O12-C13-O14 64°; O12-C13-O14-C15 80°; C2 on C4 equatorial; N7 on C6 equatorial; O12 on C11 axial; C21 on C11 equatorial, 11.7
- 4: C1-C2-C4-C5 -43°; C5-C6-N7-C8 -70°; N10-C11-O12-C13 134°; C11-O12-C13-O14 74°; O12-C13-O14-C15 72°, 18.5
- 5: C1-C2-C4-C5 92°; C5-C6-N7-C8 179°; N10-C11-O12-C13 -49°; C11-O12-C13-O14 147°; O12-C13-O14-C15 -72°; hydrogen bond N10-H···N20 2.06 Å, 18.5